# Calculated isomers of C6H5NO5S (isolated molecules, 298.15 K, ±0.6 kcal/mol)

isomer,relative enthalpy (kcal/mol)
CSc1cc(C(=O)O)oc1[N+](=O)[O-],0.0
CC(=O)Oc1cc([N+](=O)[O-])c(S)o1,4.0
O=C(Cc1cccs1)OO[N+](=O)[O-],70.6